**Computed bonds broken and formed (gas phase, 298.15 K, bond dissociation enthalpies in kJ/mol, machine-learned potential, ±2 kJ/mol)**

COC(=O)CCC(C)N + methane (C) → CCC(N)CCC(=O)OC + hydrogen ([H][H])
Broken: C-H in COC(=O)CCC(C)N 428, C-H in methane (C) 438
Formed: C-C in CCC(N)CCC(=O)OC 377, H-H in hydrogen ([H][H]) 435
ΔH = 866 - 812 = 54 kJ/mol